## Calculated effects of one substituent (isolated molecules, 298.15 K, ±2 kJ/mol)

### Bond dissociation enthalpy

| substituent | molecule | product | bond dissociation enthalpy (kJ/mol) |
| --- | --- | --- | --- |
| 4-(trifluoromethyl)phenyl | O=C(Cl)Cc1ccc(C(F)(F)F)cc1 | O=[C]Cl + [CH2]c1ccc(C(F)(F)F)cc1 | 306 |
| 4-pyridyl | O=C(Cl)Cc1ccncc1 | O=[C]Cl + [CH2]c1ccncc1 | 309 |
| 4-fluorophenyl | O=C(Cl)Cc1ccc(F)cc1 | O=[C]Cl + [CH2]c1ccc(F)cc1 | 309 |
| 4-methoxyphenyl | COc1ccc(CC(=O)Cl)cc1 | [CH2]c1ccc(OC)cc1 + O=[C]Cl | 309 |
| phenyl | O=C(Cl)Cc1ccccc1 | O=[C]Cl + [CH2]c1ccccc1 | 309 |
| 4-methylphenyl | Cc1ccc(CC(=O)Cl)cc1 | [CH2]c1ccc(C)cc1 + O=[C]Cl | 309 |
| formyl | O=CCC(=O)Cl | [CH2]C=O + O=[C]Cl | 320 |
| dimethylamino | CN(C)CC(=O)Cl | [CH2]N(C)C + O=[C]Cl | 328 |
| nitro | O=C(Cl)C[N+](=O)[O-] | O=[C]Cl + [CH2][N+](=O)[O-] | 331 |
| methoxycarbonyl | COC(=O)CC(=O)Cl | [CH2]C(=O)OC + O=[C]Cl | 333 |
| chloro | O=C(Cl)CCl | O=[C]Cl + [CH2]Cl | 337 |
| amino | NCC(=O)Cl | [CH2]N + O=[C]Cl | 338 |
| carbamoyl | NC(=O)CC(=O)Cl | [CH2]C(N)=O + O=[C]Cl | 344 |
| methylsulfinyl | CS(=O)CC(=O)Cl | [CH2]S(C)=O + O=[C]Cl | 346 |
| dimethylphosphino | CP(C)CC(=O)Cl | [CH2]P(C)C + O=[C]Cl | 348 |
| hydroxy | O=C(Cl)CO | O=[C]Cl + [CH2]O | 348 |
| fluoro | O=C(Cl)CF | O=[C]Cl + [CH2]F | 351 |
| cyclopropyl | O=C(Cl)CC1CC1 | O=[C]Cl + [CH2]C1CC1 | 353 |
| silyl | O=C(Cl)C[SiH3] | O=[C]Cl + [CH2][SiH3] | 359 |
| difluoromethyl | O=C(Cl)CC(F)F | O=[C]Cl + [CH2]C(F)F | 359 |
| cyclobutyl | O=C(Cl)CC1CCC1 | O=[C]Cl + [CH2]C1CCC1 | 363 |
| methoxymethyl | COCCC(=O)Cl | [CH2]COC + O=[C]Cl | 365 |
| propargyl | C#CCCC(=O)Cl | C#CC[CH2] + O=[C]Cl | 366 |
| H | CC(=O)Cl | [CH3] + O=[C]Cl | 367 |
| 2-hydroxyethyl | O=C(Cl)CCCO | O=[C]Cl + [CH2]CCO | 370 |
| aminomethyl | NCCC(=O)Cl | [CH2]CN + O=[C]Cl | 371 |

| substituent | molecule | product | bond dissociation enthalpy (kJ/mol) |
| --- | --- | --- | --- |
| aminomethyl | NCCS(=O)(=O)NCc1ccccc1 | NCCS(=O)(=O)N[CH]c1ccccc1 + [H] | 343 |
| cyclopropyl | O=S(=O)(CC1CC1)NCc1ccccc1 | O=S(=O)(CC1CC1)N[CH]c1ccccc1 + [H] | 348 |
| acetoxy | CC(=O)OCS(=O)(=O)NCc1ccccc1 | CC(=O)OCS(=O)(=O)N[CH]c1ccccc1 + [H] | 348 |
| methylthio | CSCS(=O)(=O)NCc1ccccc1 | CSCS(=O)(=O)N[CH]c1ccccc1 + [H] | 349 |
| acetamido | CC(=O)NCS(=O)(=O)NCc1ccccc1 | CC(=O)NCS(=O)(=O)N[CH]c1ccccc1 + [H] | 350 |
| phenyl | O=S(=O)(Cc1ccccc1)NCc1ccccc1 | O=S(=O)(Cc1ccccc1)N[CH]c1ccccc1 + [H] | 350 |
| dimethylamino | CN(C)CS(=O)(=O)NCc1ccccc1 | CN(C)CS(=O)(=O)N[CH]c1ccccc1 + [H] | 352 |
| tert-butyl | CC(C)(C)CS(=O)(=O)NCc1ccccc1 | CC(C)(C)CS(=O)(=O)N[CH]c1ccccc1 + [H] | 353 |
| hydroxy | O=S(=O)(CO)NCc1ccccc1 | O=S(=O)(CO)N[CH]c1ccccc1 + [H] | 354 |
| H | CS(=O)(=O)NCc1ccccc1 | CS(=O)(=O)N[CH]c1ccccc1 + [H] | 354 |
| fluoro | O=S(=O)(CF)NCc1ccccc1 | O=S(=O)(CF)N[CH]c1ccccc1 + [H] | 354 |
| acetyl | CC(=O)CS(=O)(=O)NCc1ccccc1 | CC(=O)CS(=O)(=O)N[CH]c1ccccc1 + [H] | 355 |
| ethyl | CCCS(=O)(=O)NCc1ccccc1 | CCCS(=O)(=O)N[CH]c1ccccc1 + [H] | 355 |
| vinyl | C=CCS(=O)(=O)NCc1ccccc1 | C=CCS(=O)(=O)N[CH]c1ccccc1 + [H] | 355 |
| methoxycarbonyl | COC(=O)CS(=O)(=O)NCc1ccccc1 | COC(=O)CS(=O)(=O)N[CH]c1ccccc1 + [H] | 355 |
| chloro | O=S(=O)(CCl)NCc1ccccc1 | O=S(=O)(CCl)N[CH]c1ccccc1 + [H] | 355 |
| bromo | O=S(=O)(CBr)NCc1ccccc1 | O=S(=O)(CBr)N[CH]c1ccccc1 + [H] | 355 |
| mercapto | O=S(=O)(CS)NCc1ccccc1 | O=S(=O)(CS)N[CH]c1ccccc1 + [H] | 356 |
| isopropyl | CC(C)CS(=O)(=O)NCc1ccccc1 | CC(C)CS(=O)(=O)N[CH]c1ccccc1 + [H] | 356 |
| carboxy | O=C(O)CS(=O)(=O)NCc1ccccc1 | O=C(O)CS(=O)(=O)N[CH]c1ccccc1 + [H] | 356 |
| methyl | CCS(=O)(=O)NCc1ccccc1 | CCS(=O)(=O)N[CH]c1ccccc1 + [H] | 356 |
| trifluoromethyl | O=S(=O)(CC(F)(F)F)NCc1ccccc1 | O=S(=O)(CC(F)(F)F)N[CH]c1ccccc1 + [H] | 356 |
| amino | NCS(=O)(=O)NCc1ccccc1 | NCS(=O)(=O)N[CH]c1ccccc1 + [H] | 356 |
| hydroxymethyl | O=S(=O)(CCO)NCc1ccccc1 | O=S(=O)(CCO)N[CH]c1ccccc1 + [H] | 356 |
| methoxy | COCS(=O)(=O)NCc1ccccc1 | COCS(=O)(=O)N[CH]c1ccccc1 + [H] | 357 |
| formyl | O=CCS(=O)(=O)NCc1ccccc1 | O=CCS(=O)(=O)N[CH]c1ccccc1 + [H] | 357 |
| carbamoyl | NC(=O)CS(=O)(=O)NCc1ccccc1 | NC(=O)CS(=O)(=O)N[CH]c1ccccc1 + [H] | 357 |
| ethynyl | C#CCS(=O)(=O)NCc1ccccc1 | C#CCS(=O)(=O)N[CH]c1ccccc1 + [H] | 358 |
| nitro | O=[N+]([O-])CS(=O)(=O)NCc1ccccc1 | O=[N+]([O-])CS(=O)(=O)N[CH]c1ccccc1 + [H] | 359 |
| methylsulfonyl | CS(=O)(=O)CS(=O)(=O)NCc1ccccc1 | CS(=O)(=O)CS(=O)(=O)N[CH]c1ccccc1 + [H] | 359 |
| cyano | N#CCS(=O)(=O)NCc1ccccc1 | N#CCS(=O)(=O)N[CH]c1ccccc1 + [H] | 365 |

### Hydrogenation of the C#C bond to C=C with [H][H]

| substituent | molecule | product | reaction enthalpy (kJ/mol) |
| --- | --- | --- | --- |
| cyano | CC(C)(C)CC#CCC#N | CC(C)(C)CC=CCC#N | -173 |
| nitro | CC(C)(C)CC#CC[N+](=O)[O-] | CC(C)(C)CC=CC[N+](=O)[O-] | -171 |
| chloro | CC(C)(C)CC#CCCl | CC(C)(C)CC=CCCl | -170 |
| fluoro | CC(C)(C)CC#CCF | CC(C)(C)CC=CCF | -169 |
| bromo | CC(C)(C)CC#CCBr | CC(C)(C)CC=CCBr | -169 |
| acetoxy | CC(=O)OCC#CCC(C)(C)C | CC(=O)OCC=CCC(C)(C)C | -169 |
| mercapto | CC(C)(C)CC#CCS | CC(C)(C)CC=CCS | -167 |
| hydroxy | CC(C)(C)CC#CCO | CC(C)(C)CC=CCO | -166 |
| trifluoromethyl | CC(C)(C)CC#CCC(F)(F)F | CC(C)(C)CC=CCC(F)(F)F | -166 |
| methylsulfonyl | CC(C)(C)CC#CCS(C)(=O)=O | CC(C)(C)CC=CCS(C)(=O)=O | -166 |
| acetamido | CC(=O)NCC#CCC(C)(C)C | CC(=O)NCC=CCC(C)(C)C | -165 |
| methylthio | CSCC#CCC(C)(C)C | CSCC=CCC(C)(C)C | -164 |
| methoxy | COCC#CCC(C)(C)C | COCC=CCC(C)(C)C | -164 |
| carboxy | CC(C)(C)CC#CCC(=O)O | CC(C)(C)CC=CCC(=O)O | -164 |
| methoxycarbonyl | COC(=O)CC#CCC(C)(C)C | COC(=O)CC=CCC(C)(C)C | -163 |
| formyl | CC(C)(C)CC#CCC=O | CC(C)(C)CC=CCC=O | -161 |
| dimethylamino | CN(C)CC#CCC(C)(C)C | CN(C)CC=CCC(C)(C)C | -161 |
| amino | CC(C)(C)CC#CCN | CC(C)(C)CC=CCN | -160 |
| phenyl | CC(C)(C)CC#CCc1ccccc1 | CC(C)(C)CC=CCc1ccccc1 | -160 |
| acetyl | CC(=O)CC#CCC(C)(C)C | CC(=O)CC=CCC(C)(C)C | -159 |
| benzyl | CC(C)(C)CC#CCCc1ccccc1 | CC(C)(C)CC=CCCc1ccccc1 | -159 |
| vinyl | C=CCC#CCC(C)(C)C | C=CCC=CCC(C)(C)C | -158 |
| hydroxymethyl | CC(C)(C)CC#CCCO | CC(C)(C)CC=CCCO | -157 |
| methyl | CCC#CCC(C)(C)C | CCC=CCC(C)(C)C | -157 |
| carbamoyl | CC(C)(C)CC#CCC(N)=O | CC(C)(C)CC=CCC(N)=O | -156 |
| H | CC#CCC(C)(C)C | CC=CCC(C)(C)C | -156 |
| aminomethyl | CC(C)(C)CC#CCCN | CC(C)(C)CC=CCCN | -156 |
| isopropyl | CC(C)CC#CCC(C)(C)C | CC(C)CC=CCC(C)(C)C | -156 |
| ethyl | CCCC#CCC(C)(C)C | CCCC=CCC(C)(C)C | -155 |
| cyclopropyl | CC(C)(C)CC#CCC1CC1 | CC(C)(C)CC=CCC1CC1 | -155 |
| tert-butyl | CC(C)(C)CC#CCC(C)(C)C | CC(C)(C)CC=CCC(C)(C)C | -152 |